## Computed bonds broken and formed (gas phase, 298.15 K, bond dissociation enthalpies in kJ/mol, from a machine-learned potential, ±2 kJ/mol)

C#CC=CCC=O + F → O=CF + C#CC=CC
Broken: C-C in C#CC=CCC=O 271.1, F-H in F 570.3
Formed: C-F in O=CF 504.0, C-H in C#CC=CC 350.6
ΔH = 841.4 - 854.6 = -13.2 kJ/mol

C#CCC(C=O)C=CCC(=O)O + N → C#CCC(C=O)C=CN + CC(=O)O
Broken: C-C in C#CCC(C=O)C=CCC(=O)O 408.2, N-H in N 448.6
Formed: C-N in C#CCC(C=O)C=CN 440.4, C-H in CC(=O)O 412.6
ΔH = 856.8 - 853.0 = 3.8 kJ/mol